A relaxed molecule: calculated positions (Å); atoms in the order of the SMILES, hydrogens last

# O=C1C[C@H]([C@@H]2CO2)N1

O1: at (-0.850, -0.575, 2.811)
C2: at (-0.561, -0.029, 1.781)
C3: at (-1.332, 0.598, 0.606)
C4: at (0.066, 0.877, -0.004)
C5: at (0.380, 0.143, -1.275)
C6: at (0.701, -1.281, -1.281)
O7: at (1.732, -0.290, -1.414)
N8: at (0.639, 0.280, 1.196)
H9: at (-1.945, -0.108, 0.052)
H10: at (-1.911, 1.475, 0.880)
H11: at (0.306, 1.935, -0.112)
H12: at (-0.043, 0.579, -2.174)
H13: at (0.514, -1.860, -2.176)
H14: at (0.715, -1.826, -0.347)
H15: at (1.591, 0.083, 1.454)

Double bond: O1=C2

Angles: O1–C2–C3 136°, O1–C2–N8 133°, C3–C2–N8 91°, C2–C3–C4 86°, C3–C4–C5 116°, C3–C4–N8 88°, C5–C4–N8 114°, C4–C5–C6 122°, C4–C5–O7 115°, C6–C5–O7 60°, C5–C6–O7 59°, C5–O7–C6 61°, C2–N8–C4 96°